## Computed heats of reaction (isolated molecules, 298.15 K, ±0.03 eV)

reaction                                                                       type                                             reaction enthalpy (eV)  ΔG (eV)
COCCc1cccc(C(C)C)c1 + C → CCC + COCCc1cccc(C)c1                                exchange of groups with methane                  0.168                   0.056
COCCc1cccc(C(N)=O)c1 + C → CCOC + Cc1cccc(C(N)=O)c1                            exchange of groups with methane                  0.131                   0.000
COCc1cccc(CC(C)=O)c1 + O[N+](=O)[O-] → COCc1cc(CC(C)=O)cc([N+](=O)[O-])c1 + O  nitration of the aromatic ring with nitric acid  -1.331                  -1.262